Conformers of NC(=O)[C@@H]1N[C@H]2SC[C@@H]2[C@H]1CC1CCCC1, computed (gas phase, atoms numbered as in the SMILES, hydrogens last, ±0.004 eV)

conformer: shape, relative energy (eV)
1: H17-N1-C2-O3 2°; N1-C2-C4-N5 -8°; C9-C10-C11-C12 -64°; C10-C11-C12-C13 -178°, 0.000
2: H17-N1-C2-O3 2°; N1-C2-C4-N5 -7°; C9-C10-C11-C12 -65°; C10-C11-C12-C13 -61°, 0.005
3: H17-N1-C2-O3 177°; N1-C2-C4-N5 -7°; C9-C10-C11-C12 -75°; C10-C11-C12-C13 65°, 0.013
4: H17-N1-C2-O3 179°; N1-C2-C4-N5 -12°; C9-C10-C11-C12 -176°; C10-C11-C12-C13 66°, 0.022